Computed forces (eV/Å, ±0.009) and positions (Å), distorted molecules. Atoms in the order of the SMILES, hydrogens last

NCc1ccc(CO)[nH]1

Energy above the relaxed shape: 0.43 eV

atom,Fx (eV/Å),Fy (eV/Å),Fz (eV/Å),x (Å),y (Å),z (Å)
N1,6.76,-3.80,-0.29,-0.38,-0.58,2.78
C2,0.14,-0.02,0.02,-0.39,-1.56,1.69
C3,0.01,0.01,0.00,-0.43,-0.84,0.38
C4,0.00,0.01,-0.02,-1.03,-1.16,-0.82
C5,-0.02,-0.01,-0.02,-0.66,-0.15,-1.75
C6,0.02,0.02,-0.01,0.14,0.75,-1.09
C7,0.00,0.01,-0.01,0.80,2.00,-1.57
O8,0.00,0.00,0.00,2.22,1.95,-1.47
N9,-0.01,-0.01,0.02,0.28,0.31,0.20
H10,-7.01,3.83,0.35,-1.17,-0.17,2.83
H11,0.14,-0.01,-0.06,-0.24,-1.05,3.67
H12,-0.02,0.01,0.02,-1.22,-2.27,1.72
H13,-0.02,-0.01,-0.02,0.53,-2.14,1.77
H14,0.00,0.01,0.00,-1.66,-2.01,-1.00
H15,0.01,0.00,0.02,-0.97,-0.08,-2.78
H16,0.00,-0.01,0.01,0.48,2.18,-2.60
H17,-0.01,0.00,0.00,0.50,2.86,-0.97
H18,0.01,0.00,0.00,2.51,1.14,-1.90
H19,0.00,0.00,-0.02,0.79,0.77,0.93

O[C@@H]([C@H](O)Cc1ccc(Cl)cc1)[C@@H]1CO1

Energy above the relaxed shape: 0.56 eV

atom,Fx (eV/Å),Fy (eV/Å),Fz (eV/Å),x (Å),y (Å),z (Å)
O1,-3.13,-0.37,-1.00,-0.65,-1.36,1.91
C2,0.53,-0.97,-1.47,-0.05,-1.28,0.69
C3,0.85,1.38,0.32,1.13,-0.34,0.76
O4,-1.03,2.45,-0.32,1.92,-0.68,1.92
C5,-0.56,-1.07,0.71,0.69,1.13,0.98
C6,-0.65,-0.39,1.21,-0.07,1.68,-0.17
C7,-1.73,-0.15,-0.29,-1.44,1.73,-0.15
C8,-0.14,-0.83,2.28,-2.19,2.19,-1.28
C9,1.49,1.20,-2.50,-1.49,2.60,-2.35
Cl10,0.34,-0.34,0.52,-2.36,3.26,-3.74
C11,-1.75,-0.52,1.54,-0.07,2.60,-2.41
C12,1.47,0.86,-2.27,0.60,2.12,-1.28
C13,0.41,1.83,-2.01,0.48,-2.66,0.20
C14,-0.15,0.84,2.24,0.12,-3.91,0.78
O15,-0.68,-0.47,0.07,1.45,-3.29,1.03
H16,2.12,0.24,1.86,-0.03,-1.30,2.58
H17,0.32,-0.27,0.58,-0.77,-0.92,-0.08
H18,-0.30,-0.02,0.24,1.75,-0.40,-0.15
H19,0.84,-2.50,-0.10,2.17,-1.56,1.78
H20,0.53,0.01,-0.43,0.04,1.15,1.88
H21,0.38,0.17,0.12,1.57,1.72,1.18
H22,0.53,0.23,-0.44,-2.02,1.38,0.72
H23,0.30,0.00,-0.05,-3.28,2.23,-1.24
H24,0.42,0.21,-0.63,0.43,2.98,-3.26
H25,-0.47,-0.08,0.11,1.69,2.14,-1.30
H26,-0.42,-0.10,1.11,0.80,-2.62,-0.89
H27,0.03,-1.06,-0.72,0.16,-4.81,0.25
H28,0.46,-0.26,-0.67,-0.54,-3.84,1.67

C#CCC(=O)C(=O)CCC

Energy above the relaxed shape: 10.05 eV

atom,Fx (eV/Å),Fy (eV/Å),Fz (eV/Å),x (Å),y (Å),z (Å)
C1,-6.26,-8.11,8.35,0.61,3.81,-3.17
C2,2.72,1.72,-1.21,-0.05,3.12,-2.43
C3,-15.62,13.14,-4.62,-0.46,2.17,-1.51
C4,5.68,-10.63,11.05,0.19,1.24,-1.11
O5,5.72,-1.70,-1.46,1.35,1.14,-1.16
C6,-7.70,-1.71,-4.65,-0.45,0.39,0.17
O7,7.44,0.50,0.43,-1.86,0.42,0.26
C8,0.26,3.21,8.92,0.25,-0.90,0.40
C9,0.18,-6.87,-4.32,-0.50,-1.64,1.61
C10,-10.63,-7.67,-7.24,0.51,-2.90,2.20
H11,5.95,8.48,-8.66,0.99,4.36,-3.73
H12,-0.17,-0.07,1.09,-1.31,1.75,-2.12
H13,2.14,-2.33,-2.39,-1.19,2.82,-0.59
H14,-0.69,-0.19,-2.11,1.11,-0.56,1.18
H15,0.58,-1.24,-2.09,0.75,-1.43,-0.31
H16,-0.62,1.00,-0.25,-0.73,-1.17,2.55
H17,1.45,2.23,2.34,-1.36,-2.31,1.01
H18,0.84,2.30,-0.74,-0.13,-3.69,2.84
H19,8.53,5.86,7.60,1.04,-2.43,2.73
H20,0.18,2.07,-0.01,0.91,-3.74,1.55

[SiH3][C@@H]1CCC=C1c1ccco1

Energy above the relaxed shape: 0.95 eV

atom,Fx (eV/Å),Fy (eV/Å),Fz (eV/Å),x (Å),y (Å),z (Å)
Si1,0.21,0.13,0.21,0.62,1.68,-1.58
C2,2.22,0.97,2.37,1.15,0.19,-0.55
C3,0.18,0.05,0.18,1.75,-0.93,-1.44
C4,-0.01,-0.05,0.01,0.56,-1.85,-1.77
C5,0.04,0.01,-0.02,-0.36,-1.63,-0.61
C6,0.23,0.13,0.20,-0.04,-0.52,0.07
C7,-0.01,0.05,0.06,-0.73,0.03,1.22
C8,0.00,-0.01,-0.03,-0.50,1.13,1.99
C9,0.00,0.00,-0.01,-1.53,1.14,2.98
C10,0.02,-0.02,-0.02,-2.30,0.05,2.74
O11,-0.01,0.01,0.00,-1.83,-0.64,1.67
H12,-0.02,-0.01,0.00,1.81,2.27,-2.23
H13,0.00,-0.05,0.00,-0.33,1.23,-2.62
H14,-0.01,-0.02,-0.02,-0.03,2.71,-0.75
H15,-2.78,-1.26,-2.91,2.07,0.62,0.43
H16,0.00,0.03,0.01,2.25,-0.55,-2.34
H17,-0.02,0.00,-0.04,2.49,-1.48,-0.86
H18,0.00,0.03,0.01,0.87,-2.89,-1.89
H19,0.00,0.01,0.01,0.07,-1.56,-2.71
H20,-0.01,0.03,-0.02,-1.21,-2.26,-0.37
H21,0.00,-0.01,0.00,0.29,1.84,1.86
H22,0.00,0.00,0.01,-1.68,1.87,3.77
H23,-0.01,-0.01,0.01,-3.17,-0.35,3.21

NC(=O)/C=C(\O)CCCl

Energy above the relaxed shape: 4.36 eV

atom,Fx (eV/Å),Fy (eV/Å),Fz (eV/Å),x (Å),y (Å),z (Å)
N1,-10.83,-10.59,-1.15,-0.93,-2.71,-1.27
C2,5.64,11.02,4.15,-0.15,-1.85,-1.09
O3,5.07,-2.80,-3.09,1.02,-1.73,-1.35
C4,-6.56,5.06,2.60,-0.56,-0.69,-0.40
C5,3.75,-8.86,-6.04,0.10,0.54,-0.09
O6,-1.34,0.53,0.57,1.44,0.48,-0.55
C7,2.51,3.21,2.33,-0.27,1.74,0.43
C8,3.31,6.19,0.66,0.62,1.84,1.71
Cl9,-0.54,-1.45,0.84,0.27,0.83,3.03
H10,2.56,0.75,-1.15,-1.89,-2.77,-0.79
H11,0.58,-0.49,-0.44,-0.72,-3.57,-1.72
H12,3.28,0.05,0.33,-1.82,-0.63,-0.32
H13,-0.39,1.12,1.06,1.51,-0.44,-1.06
H14,-0.87,-0.75,0.81,0.04,2.58,-0.26
H15,-3.07,0.72,0.42,-1.20,1.63,0.81
H16,-0.84,-2.49,-1.50,0.60,2.97,2.22
H17,-2.26,-1.21,-0.40,1.78,1.92,1.56

O=C(O)CC/C(=N\O)B(O)O

Energy above the relaxed shape: 0.63 eV

atom,Fx (eV/Å),Fy (eV/Å),Fz (eV/Å),x (Å),y (Å),z (Å)
O1,-0.02,0.05,-0.04,0.04,0.67,2.23
C2,0.02,-0.04,0.04,-0.17,1.53,1.41
O3,-0.01,-0.01,0.04,-0.89,2.62,1.70
C4,0.01,0.02,-0.02,0.33,1.54,0.00
C5,-0.02,0.00,-0.03,1.03,0.24,-0.40
C6,0.01,0.02,0.01,0.08,-0.89,-0.67
N7,0.03,0.00,0.00,-0.59,-0.97,-1.76
O8,0.01,0.00,-0.01,-0.36,0.12,-2.62
B9,-0.07,0.00,-0.29,-0.17,-2.13,0.30
O10,0.01,-0.04,0.02,0.13,-2.07,1.62
O11,-1.07,0.19,-4.86,-0.68,-3.28,-0.19
H12,0.00,0.01,-0.03,-1.16,2.55,2.62
H13,0.00,0.00,0.01,-0.50,1.77,-0.67
H14,-0.01,-0.01,0.01,1.02,2.38,-0.08
H15,0.00,0.00,0.01,1.60,0.43,-1.31
H16,0.00,0.00,0.01,1.73,-0.05,0.39
H17,-0.01,0.00,-0.01,-0.91,-0.10,-3.38
H18,-0.01,0.01,0.00,0.32,-1.18,1.93
H19,1.12,-0.19,5.16,-0.91,-3.17,-1.31